Heats of reaction (calculated, isolated molecules, 298.15 K, from a machine-learned potential, ±0.03 eV)

reaction                                                                                             ΔH (eV)
CSC1CC(O)OC1=O = CSC1CC(=O)OC1=O + [H][H]                                                            0.438
CSC1CC(O)OC1=O + ClCl = CSC1C(=O)OC(O)C1Cl + Cl                                                      -1.156
CC(C)(C)CNC(=O)Cc1ccccc1 + C = CC(C)(C)C + CNC(=O)Cc1ccccc1                                          0.236
CC(C)(C)CNC(=O)Cc1ccccc1 + O = CC(C)(C)CN + O=C(O)Cc1ccccc1                                          0.419
O=CCCOC(F)(F)F + ClCl = O=CCC(Cl)OC(F)(F)F + Cl                                                      -1.184
O=CCCOC(F)(F)F + [H][H] = OCCCOC(F)(F)F                                                              -0.796
COC(=O)C(N)C(=O)NCN + C = COC(C)=O + NCNC(=O)CN                                                      0.126
COC(=O)C(N)C(=O)NCN + O = COC(=O)C(N)C(=O)O + NCN                                                    0.407
C=Cc1cccc(C(=O)CN)c1 + C#N = C=Cc1cccc(C(O)(C#N)CN)c1                                                -0.506
C=Cc1cccc(C(=O)CN)c1 + CN = C=Cc1cccc(C(CN)=NC)c1 + O                                                0.034
CN(C)C1CCCC(CN)N1 + ClCl = CN(C)C1CCCC(Cl)(CN)N1 + Cl                                                -1.629
CN(C)C1CCCC(CN)N1 + C = CC1CCCC(N(C)C)N1 + CN                                                        0.232
CS(=O)(=O)C1CC(C(N)=O)C(=O)O1 + ClCl = CS(=O)(=O)C1CC(Cl)(C(N)=O)C(=O)O1 + Cl                        -0.940
CS(=O)(=O)C1CC(C(N)=O)C(=O)O1 + ClCl = NC(=O)C1CC(S(=O)(=O)CCl)OC1=O + Cl                            -0.965
CSC1CCC(=O)C(CN)C1 + [H][H] = CSC1CCC(O)C(CN)C1                                                      -0.747
CSC1CCC(=O)C(CN)C1 + O = CSC1CCC(O)(O)C(CN)C1                                                        -0.421
CC(C)c1c[nH]c2cc(C(F)(F)F)ccc12 + ClCl = CC(C)(Cl)c1c[nH]c2cc(C(F)(F)F)ccc12 + Cl                    -1.385
CC(C)c1c[nH]c2cc(C(F)(F)F)ccc12 + O[N+](=O)[O-] = CC(C)c1c[nH]c2cc(C(F)(F)F)c([N+](=O)[O-])cc12 + O  -1.003
Clc1ccc(-c2ccc(Br)[nH]2)cc1 + Cl = Clc1ccc(-c2ccc(Cl)[nH]2)cc1 + Br                                  0.052
Clc1ccc(-c2ccc(Br)[nH]2)cc1 + ClCl = Clc1ccc(-c2ccc(Br)[nH]2)c(Cl)c1 + Cl                            -1.205
CC(=O)NCC(=O)C=C(O)C(F)(F)F + C = CCNC(C)=O + O=CC=C(O)C(F)(F)F                                      0.450
CC(=O)NCC(=O)C=C(O)C(F)(F)F + NO = CC(=O)NCC(C=C(O)C(F)(F)F)=NO + O                                  -0.334
O=C(CCl)OCC(F)(F)F + O = O=C(O)CCl + OCC(F)(F)F                                                      0.063
O=C(CCl)OCC(F)(F)F + ClCl = O=C(CCl)OC(Cl)C(F)(F)F + Cl                                              -1.099